Computed bond dissociation enthalpy by substituent (isolated molecules, 298.15 K, ±0.5 kcal/mol):

substituent: molecule; product; bond dissociation enthalpy (kcal/mol)
cyclopropyl: [N-]=[N+]=NCCCCC1CC1; [N-]=[N+]=NC[CH]CCC1CC1 + [H]; 99.2
methylthio: CSCCCCN=[N+]=[N-]; CSCC[CH]CN=[N+]=[N-] + [H]; 99.3
hydroxymethyl: [N-]=[N+]=NCCCCCO; [N-]=[N+]=NC[CH]CCCO + [H]; 99.4
H: CCCCN=[N+]=[N-]; CC[CH]CN=[N+]=[N-] + [H]; 99.4
acetoxy: CC(=O)OCCCCN=[N+]=[N-]; CC(=O)OCC[CH]CN=[N+]=[N-] + [H]; 99.6
ethynyl: C#CCCCCN=[N+]=[N-]; C#CCC[CH]CN=[N+]=[N-] + [H]; 99.7
acetyl: CC(=O)CCCCN=[N+]=[N-]; CC(=O)CC[CH]CN=[N+]=[N-] + [H]; 100.2